Distorted molecules: calculated positions (bohr) and forces (hartree/bohr, ±0.00018); atoms in the order of the SMILES, hydrogens last

# C#CCCC(=O)/C=C(/C)O

Energy above the relaxed shape: 0.1821 hartree

{"atoms": ["C", "C", "C", "C", "C", "O", "C", "C", "C", "O", "H", "H", "H", "H", "H", "H", "H", "H", "H", "H"],
 "positions": [[8.458, -2.026, 2.417], [6.674, -1.967, 0.765], [4.505, -1.655, -0.588], [2.349, -0.368, 0.872], [-0.3, -0.178, -0.703], [-0.092, -1.019, -2.828], [-1.938, 0.812, 0.347], [-4.514, 0.933, -0.959], [-6.981, 2.188, 0.058], [-4.706, 0.375, -3.324], [10.131, -2.065, 3.695], [4.857, -0.429, -2.391], [4.131, -3.438, -0.988], [2.867, 1.812, 1.372], [1.943, -1.311, 2.573], [-2.176, 1.766, 2.127], [-6.464, 3.03, 2.027], [-8.175, 0.716, 0.325], [-7.359, 3.757, -0.996], [-2.86, -0.288, -3.687]],
 "forces": [[-0.0582, 0.0021, -0.061], [0.157, 0.0112, 0.1367], [-0.0355, 0.1062, -0.0433], [-0.0069, 0.0628, -0.0195], [0.3618, -0.1487, -0.0912], [-0.0291, -0.0255, -0.0825], [-0.4004, 0.1785, 0.1519], [0.0302, 0.0392, 0.0154], [0.1117, 0.0022, 0.0714], [0.0266, -0.0186, 0.0059], [-0.0269, -0.0017, -0.0219], [-0.0063, -0.0294, 0.0276], [-0.0396, -0.0799, -0.0378], [-0.0076, -0.0538, -0.0094], [-0.0017, -0.0114, 0.0255], [0.0172, -0.0078, 0.007], [-0.0112, -0.019, -0.0303], [-0.0518, -0.0339, 0.0007], [-0.0234, 0.0304, -0.0381], [-0.0058, -0.0029, -0.0069]]}

# Nc1cc(O)no1

Energy above the relaxed shape: 0.0191 hartree

{"atoms": ["N", "C", "C", "C", "O", "N", "O", "H", "H", "H", "H"],
 "positions": [[-1.15, 3.834, 1.083], [-0.255, 1.437, 0.356], [-0.736, -0.842, 1.096], [0.803, -2.295, -0.544], [1.031, -4.901, -0.462], [2.199, -1.108, -2.033], [1.595, 1.403, -1.608], [-0.833, 5.173, -0.297], [-2.808, 3.81, 1.918], [-2.07, -1.541, 2.542], [2.289, -5.402, -1.764]],
 "forces": [[0.0459, -0.0138, -0.0329], [0.0249, 0.0855, -0.0391], [-0.0292, -0.0663, 0.0298], [-0.0055, -0.0834, 0.0306], [0.0053, 0.0117, -0.012], [0.0234, 0.03, -0.0324], [-0.0308, 0.0267, 0.0305], [-0.0094, -0.0122, 0.017], [-0.0197, 0.0029, 0.0045], [0.0138, 0.0073, -0.0147], [-0.0186, 0.0117, 0.0188]]}

# C=CO[C@@H](/C=C/Cl)c1ccc(F)cc1

Energy above the relaxed shape: 0.0527 hartree

{"atoms": ["C", "C", "O", "C", "C", "C", "Cl", "C", "C", "C", "C", "F", "C", "C", "H", "H", "H", "H", "H", "H", "H", "H", "H", "H"],
 "positions": [[-4.742, 2.47, 1.502], [-2.822, 4.097, 2.05], [-0.601, 4.073, 0.829], [-0.198, 2.21, -1.126], [2.05, 3.14, -2.64], [4.136, 1.633, -3.093], [6.694, 2.816, -4.789], [0.084, -0.492, -0.102], [-0.814, -2.42, -1.686], [-0.534, -5.014, -0.81], [0.685, -5.492, 1.383], [0.981, -7.699, 2.198], [1.595, -3.368, 2.997], [1.207, -0.911, 2.225], [-6.497, 2.851, 2.638], [-4.871, 1.072, 0.32], [-2.915, 5.694, 3.252], [-1.848, 2.274, -2.383], [2.03, 5.179, -3.225], [4.273, -0.136, -2.563], [-1.817, -1.983, -3.31], [-1.317, -6.586, -1.879], [2.524, -3.87, 4.911], [2.029, 0.602, 3.288]],
 "forces": [[-0.016, 0.1083, 0.1039], [-0.0241, -0.0414, -0.0395], [0.028, -0.0023, -0.009], [-0.001, 0.0029, 0.0032], [0.0366, -0.0102, 0.0], [-0.0442, 0.1231, -0.0239], [-0.0057, -0.005, 0.0045], [-0.0184, 0.0177, -0.037], [0.0276, -0.0317, 0.0711], [-0.0149, 0.0288, -0.0362], [0.0132, 0.1172, 0.0253], [0.0101, -0.0759, 0.0257], [-0.0021, -0.0489, 0.0083], [0.0149, -0.0228, -0.0008], [0.0195, -0.0056, -0.0137], [0.0051, -0.0752, -0.0655], [-0.005, 0.0064, 0.014], [-0.0005, -0.0008, 0.002], [0.0001, -0.0251, 0.0048], [0.0086, -0.0863, 0.0254], [-0.0145, 0.0052, -0.0299], [0.003, 0.0042, 0.0005], [-0.0165, 0.0094, -0.0376], [-0.0038, 0.0079, 0.0045]]}

# C#CC/C=C\[C@@H]1C[C@H]1CC(C)=O

Energy above the relaxed shape: 0.0132 hartree

{"atoms": ["C", "C", "C", "C", "C", "C", "C", "C", "C", "C", "C", "O", "H", "H", "H", "H", "H", "H", "H", "H", "H", "H", "H", "H", "H", "H"],
 "positions": [[-0.743, -1.918, 4.848], [-1.786, -3.121, 3.25], [-2.987, -4.553, 1.144], [-1.541, -4.465, -1.303], [-0.962, -2.411, -2.577], [-1.506, 0.181, -1.886], [-1.769, 2.224, -3.87], [0.56, 2.177, -2.17], [0.927, 4.048, -0.093], [2.289, 2.984, 2.197], [4.309, 1.175, 1.758], [1.707, 3.722, 4.28], [0.133, -0.793, 6.219], [-4.933, -3.698, 0.916], [-3.291, -6.429, 1.795], [-1.181, -6.278, -2.028], [-0.005, -2.68, -4.395], [-2.682, 0.39, -0.098], [-3.184, 3.677, -3.439], [-1.651, 1.638, -5.752], [2.221, 1.449, -3.101], [-0.8, 4.905, 0.521], [2.085, 5.705, -0.842], [3.497, -0.602, 1.091], [5.357, 0.781, 3.497], [5.641, 1.763, 0.217]],
 "forces": [[0.0046, 0.0063, 0.0093], [-0.012, -0.0193, -0.0294], [-0.0162, 0.0393, 0.0152], [-0.0174, -0.0056, 0.0232], [0.0116, 0.0041, -0.0283], [-0.0147, 0.0164, 0.0369], [-0.0045, 0.0127, 0.0426], [-0.0197, -0.0124, -0.0162], [0.0249, 0.0201, -0.0152], [-0.0172, 0.0257, -0.0049], [0.0343, -0.0231, -0.0123], [-0.0006, -0.0009, 0.0097], [0.0055, 0.007, 0.009], [0.0182, -0.0093, -0.0009], [-0.0009, -0.0176, 0.0011], [0.0104, -0.0179, -0.0132], [-0.0014, 0.0018, 0.0053], [0.0159, -0.0002, -0.0272], [0.0075, -0.0069, -0.0049], [0.005, -0.0047, -0.0254], [0.0043, 0.0018, 0.0008], [-0.0128, 0.0003, 0.0046], [-0.0088, -0.0195, 0.0099], [-0.0017, -0.0002, 0.0007], [-0.0024, 0.003, -0.0046], [-0.0119, -0.0009, 0.0143]]}